# Proton affinities (computed, gas phase, 298.15 K, from a machine-learned potential, ±0.6 kcal/mol)

## COC(=O)c1cc(O)nc(F)c1

ion formed                  atom  proton affinity (kcal/mol)
COC(=O)c1cc(O)[nH+]c(F)c1   N     207.3
COC(=[OH+])c1cc(O)nc(F)c1   O     192.0
C[OH+]C(=O)c1cc(O)nc(F)c1   O     171.7
COC(=O)c1cc([OH2+])nc(F)c1  O     169.3

## O=C(OC1(C(F)(F)F)CCCCC1)C1NCC2OCCCC2S1

ion formed                                   atom  proton affinity (kcal/mol)
O=C(OC1(C(F)(F)F)CCCCC1)C1[NH2+]CC2OCCCC2S1  N     224.1
[OH+]=C(OC1(C(F)(F)F)CCCCC1)C1NCC2OCCCC2S1   O     208.5
O=C(OC1(C(F)(F)F)CCCCC1)C1NCC2OCCCC2[SH+]1   S     206.6

## CC(CC(=O)O)=NO

ion formed          atom  proton affinity (kcal/mol)
CC(CC(=O)O)=[NH+]O  N     213.8

## CC(=O)c1cccc2cc(C)[nH]c12

ion formed                     atom  proton affinity (kcal/mol)
CC(=[OH+])c1cccc2cc(C)[nH]c12  O     211.9